## Heats of reaction (computed, gas phase, 298.15 K, from a machine-learned potential, ±0.8 kcal/mol)

reaction,reaction enthalpy (kcal/mol),Gibbs energy of reaction (kcal/mol)
COC(=O)c1ccc2nc(C=O)[nH]c2c1 + CN (methylamine) ⇌ CN=Cc1nc2ccc(C(=O)OC)cc2[nH]1 + O (water),-8.0,-6.7
COC(=O)c1ccc2nc(C=O)[nH]c2c1 + C#N (hydrogen cyanide) ⇌ COC(=O)c1ccc2nc(C(O)C#N)[nH]c2c1,-9.6,1.4
COC(=O)c1ccc2nc(C=O)[nH]c2c1 + O[N+](=O)[O-] (nitric acid) ⇌ COC(=O)c1cc2[nH]c(C=O)nc2cc1[N+](=O)[O-] + O (water),-22.9,-21.5
COC(=O)c1ccc2nc(C=O)[nH]c2c1 + O (water) ⇌ COC(=O)c1ccc2nc(C(O)O)[nH]c2c1,-5.3,6.0
COC(=O)c1ccc2nc(C=O)[nH]c2c1 + C (methane) ⇌ COC=O (methyl formate) + Cc1ccc2nc(C=O)[nH]c2c1,9.9,7.0
COC(=O)c1ccc2nc(C=O)[nH]c2c1 + O[N+](=O)[O-] (nitric acid) ⇌ COC(=O)c1cc([N+](=O)[O-])c2nc(C=O)[nH]c2c1 + O (water),-24.0,-22.8
COC(=O)c1ccc2nc(C=O)[nH]c2c1 + O (water) ⇌ CO (methanol) + O=Cc1nc2ccc(C(=O)O)cc2[nH]1,5.0,3.8
COC(=O)c1ccc2nc(C=O)[nH]c2c1 + ClCl (chlorine) ⇌ COC(=O)c1ccc2nc(C=O)[nH]c2c1Cl + Cl (hydrogen chloride),-24.2,-23.6
CC(C)c1cccc(C(N)=O)c1 + O (water) ⇌ CC(C)c1cccc(C(=O)O)c1 + N (ammonia),-0.2,0.0
CC(C)c1cccc(C(N)=O)c1 + ClCl (chlorine) ⇌ CC(C)c1cc(C(N)=O)ccc1Cl + Cl (hydrogen chloride),-28.8,-28.2
CC(C)c1cccc(C(N)=O)c1 + ClCl (chlorine) ⇌ CC(CCl)c1cccc(C(N)=O)c1 + Cl (hydrogen chloride),-28.6,-27.9
CC(C)c1cccc(C(N)=O)c1 + C (methane) ⇌ CC (ethane) + CCc1cccc(C(N)=O)c1,3.9,2.7
CC(C)c1cccc(C(N)=O)c1 + O[N+](=O)[O-] (nitric acid) ⇌ CC(C)c1ccc([N+](=O)[O-])c(C(N)=O)c1 + O (water),-24.7,-23.2
CC(C)c1cccc(C(N)=O)c1 + O[N+](=O)[O-] (nitric acid) ⇌ CC(C)c1cc(C(N)=O)ccc1[N+](=O)[O-] + O (water),-26.8,-25.2
CC(C)c1cccc(C(N)=O)c1 + C (methane) ⇌ CCC (propane) + Cc1cccc(C(N)=O)c1,4.0,1.4
CC(C)c1cccc(C(N)=O)c1 + ClCl (chlorine) ⇌ CC(C)(Cl)c1cccc(C(N)=O)c1 + Cl (hydrogen chloride),-31.1,-29.8